**Computed conformers of C=Cc1cc(/C=C\c2ncnc3c2CCOC3)nc(NC(C)=O)c1 (isolated molecules, atoms numbered as in the SMILES, hydrogens last, ±0.1 kcal/mol)**

conformer: shape, relative energy (kcal/mol)
1: C1-C2-C3-C4 -178°; C4-C5-C6-C7 -162°; C6-C7-C8-N9 -122°; N18-C19-N20-C21 -177°; C19-N20-C21-C22 175°, 0.00
2: C1-C2-C3-C4 9°; C4-C5-C6-C7 172°; C6-C7-C8-N9 117°; N18-C19-N20-C21 177°; C19-N20-C21-C22 -175°, 0.09
3: C1-C2-C3-C4 -171°; C4-C5-C6-C7 164°; C6-C7-C8-N9 116°; N18-C19-N20-C21 177°; C19-N20-C21-C22 180°, 0.20
4: C1-C2-C3-C4 7°; C4-C5-C6-C7 163°; C6-C7-C8-N9 115°; N18-C19-N20-C21 176°; C19-N20-C21-C22 -177°, 0.26
5: C1-C2-C3-C4 176°; C4-C5-C6-C7 -37°; C6-C7-C8-N9 127°; N18-C19-N20-C21 -178°; C19-N20-C21-C22 178°, 0.27